Computed vibrations of N#Cc1ccc(CBr)cc1, C8H6BrN (isolated molecules, harmonic)

Vibrational wavenumbers, cm⁻¹: 29, 56, 131, 148, 259, 328, 405, 410, 463, 548, 551, 631, 655, 709, 748, 840, 852, 860, 890, 976, 989, 1041, 1117, 1148, 1199, 1221, 1232, 1264, 1318, 1347, 1445, 1492, 1549, 1615, 1662, 2282, 3110, 3179, 3188, 3188, 3212, 3213
Zero-point energy: 308 kJ/mol
Entropy at 298.15 K (vibrations below 60 cm^-1 counted as 60): 403.9 J/(mol K)
Rotational constants (GHz): 3.357, 0.360, 0.352